# Computed isomers of C17H25NO3Si (gas phase, 298.15 K, ±1.3 kJ/mol)

isomer: ΔH relative to the lowest isomer listed (kJ/mol)
- C#Cc1cc(C)cc2c1[C@@H]([Si@](C)(CCCO)CNO)COC2: 0.0
- C#Cc1cc(C)cc2c1[C@@H]([Si@@](C)(CCCO)CNO)COC2: 6.1